## Conformers (calculated, isolated molecules, atoms numbered as in the SMILES, hydrogens last, machine-learned potential, ±0.4 kJ/mol)

### C[Si](C)(C)[C@@]12SCCCCC[C@H]1CCS[C@@H]2CSc1cn[nH]n1

conformer  shape                                                                                                                                                                ΔE (kJ/mol)
1          C1-Si2-C5-S6 78°; S15-C16-C17-S18 47°; C16-C17-S18-C19 164°; C17-S18-C19-C20 -174°; Si2 on C5 axial; S6 on C5 equatorial; C11 on C12 equatorial; C17 on C16 axial    0.0
2          C1-Si2-C5-S6 -41°; S15-C16-C17-S18 68°; C16-C17-S18-C19 76°; C17-S18-C19-C20 95°; Si2 on C5 axial; S6 on C5 equatorial; C11 on C12 equatorial; C17 on C16 axial      4.1
3          C1-Si2-C5-S6 79°; S15-C16-C17-S18 63°; C16-C17-S18-C19 -89°; C17-S18-C19-C20 -51°; Si2 on C5 axial; S6 on C5 equatorial; C11 on C12 equatorial; C17 on C16 axial     9.7
4          C1-Si2-C5-S6 78°; S15-C16-C17-S18 -63°; C16-C17-S18-C19 -173°; C17-S18-C19-C20 -174°; Si2 on C5 axial; S6 on C5 equatorial; C11 on C12 equatorial; C17 on C16 axial  11.7

### C[Si](C)(C)[C@@]12SCCCCC[C@H]1CCS[C@H]2CSc1cn[nH]n1

conformer  shape                                                                                                                                                                     ΔE (kJ/mol)
1          C1-Si2-C5-S6 -83°; S15-C16-C17-S18 -69°; C16-C17-S18-C19 89°; C17-S18-C19-C20 -141°; Si2 on C5 axial; S6 on C5 equatorial; C11 on C12 equatorial; C17 on C16 equatorial   0.0
2          C1-Si2-C5-S6 -81°; S15-C16-C17-S18 -66°; C16-C17-S18-C19 -168°; C17-S18-C19-C20 174°; Si2 on C5 axial; S6 on C5 equatorial; C11 on C12 equatorial; C17 on C16 equatorial  0.2
3          C1-Si2-C5-S6 38°; S15-C16-C17-S18 -78°; C16-C17-S18-C19 84°; C17-S18-C19-C20 57°; Si2 on C5 axial; S6 on C5 equatorial; C11 on C12 equatorial; C17 on C16 equatorial      6.4

### CC(=O)Oc1cccc(S(=O)(=O)NCCN)c1

conformer  shape                                                                                                                            ΔE (kJ/mol)
1          C1-C2-O4-C5 179°; C2-O4-C5-C6 108°; C8-C9-S10-O11 8°; C9-S10-N13-C14 60°; S10-N13-C14-C15 -96°; hydrogen bond N16-H···O3 2.21 Å  0.0
2          C1-C2-O4-C5 179°; C2-O4-C5-C6 57°; C8-C9-S10-O11 -20°; C9-S10-N13-C14 -63°; S10-N13-C14-C15 178°                                 11.6
3          C1-C2-O4-C5 178°; C2-O4-C5-C6 115°; C8-C9-S10-O11 -7°; C9-S10-N13-C14 84°; S10-N13-C14-C15 90°                                   15.3
4          C1-C2-O4-C5 -180°; C2-O4-C5-C6 -57°; C8-C9-S10-O11 7°; C9-S10-N13-C14 83°; S10-N13-C14-C15 175°                                  16.3
5          C1-C2-O4-C5 180°; C2-O4-C5-C6 58°; C8-C9-S10-O11 -145°; C9-S10-N13-C14 -85°; S10-N13-C14-C15 -175°                               16.3

### N[C@@H](CF)C(=O)NC[SiH3]

conformer  shape                                                                                                                       ΔE (kJ/mol)
1          H10-N1-C2-C3 158°; N1-C2-C3-F4 -62°; N1-C2-C5-O6 169°; C2-C5-N7-C8 -176°; C5-N7-C8-Si9 101°                                 0.0
2          H10-N1-C2-C3 83°; N1-C2-C3-F4 53°; N1-C2-C5-O6 -172°; C2-C5-N7-C8 177°; C5-N7-C8-Si9 -105°; hydrogen bond N7-H···N1 2.13 Å  0.7
3          H10-N1-C2-C3 83°; N1-C2-C3-F4 53°; N1-C2-C5-O6 -171°; C2-C5-N7-C8 -180°; C5-N7-C8-Si9 91°; hydrogen bond N7-H···N1 2.14 Å   1.0
4          H10-N1-C2-C3 69°; N1-C2-C3-F4 -58°; N1-C2-C5-O6 -163°; C2-C5-N7-C8 175°; C5-N7-C8-Si9 -91°                                  1.2
5          H10-N1-C2-C3 -64°; N1-C2-C3-F4 61°; N1-C2-C5-O6 80°; C2-C5-N7-C8 173°; C5-N7-C8-Si9 -86°                                    14.0